## Dissociation curves of CC([SiH3])=C=O and CC(N)=O (acetamide), Si···C, calculated (isolated molecules, molecules kept rigid in the shapes that they have in contact, zero with the same shapes far apart, from a machine-learned potential, ±0.004 eV)

distance (Å)  interaction energy (eV)
3.50          -0.136
3.70          -0.217
3.90          -0.236
4.10          -0.225
4.30          -0.200
4.60          -0.158
4.90          -0.121
5.40          -0.077
5.90          -0.050
6.90          -0.024
7.90          -0.013
9.90          -0.005